## Electron affinities of radicals, computed (gas phase, 298.15 K, ±0.4 kcal/mol)

radical	anion	electron affinity (kcal/mol)
[CH2]S(=O)C=NC	[CH2-]S(=O)C=NC	47.6
[CH2]C(=O)OC=NC	[CH2-]C(=O)OC=NC	55.3